**Isomers (calculated, isolated molecules, 298.15 K, ±0.18 kcal/mol)**

C5H9NO

isomer: enthalpy above the lowest of these (kcal/mol)
C=COC/C=C\N: 0.0
C=COC/C=C/N: 0.3

C4H3N3

N#C/C=C\C=[N+]=[N-]: 0.0
N#C/C=C/C=[N+]=[N-]: 1.3

C4H9BO2S2

C[C@H]1CS[C@@H](B(O)O)S1: 0.0
C[C@H]1CS[C@H](B(O)O)S1: 1.5

C9H12O2

C=C/C=C/C(=O)CCC(C)=O: 0.0
C=C/C=C\C(=O)CCC(C)=O: 1.8